Computed conformers (gas phase, atoms numbered as in the SMILES, hydrogens last, from a machine-learned potential, ±0.004 eV)

COC(=O)/C=C/OC(C)=O:

conformer: shape, energy above the lowest (eV)
- 1: C1-O2-C3-O4 0°; O2-C3-C5-C6 -180°; C5-C6-O7-C8 180°; C6-O7-C8-C9 180°, 0.000
- 2: C1-O2-C3-O4 0°; O2-C3-C5-C6 0°; C5-C6-O7-C8 -180°; C6-O7-C8-C9 -180°, 0.010
- 3: C1-O2-C3-O4 0°; O2-C3-C5-C6 180°; C5-C6-O7-C8 -1°; C6-O7-C8-C9 180°, 0.111
- 4: C1-O2-C3-O4 0°; O2-C3-C5-C6 -1°; C5-C6-O7-C8 -5°; C6-O7-C8-C9 179°, 0.155

18
COC(=O)/C=C/OC(C)=O conformer 1, 0.000 eV
C 3.483 -2.336 0.154
O 2.232 -1.916 -0.399
C 1.635 -0.921 0.280
O 2.104 -0.414 1.270
C 0.358 -0.557 -0.355
C -0.371 0.419 0.182
O -1.558 0.770 -0.397
C -2.272 1.777 0.207
C -3.530 2.034 -0.558
O -1.908 2.339 1.197
H 3.831 -3.136 -0.490
H 3.345 -2.693 1.171
H 4.190 -1.511 0.160
H 0.041 -1.088 -1.239
H -0.084 0.968 1.066
H -4.130 1.127 -0.588
H -3.284 2.302 -1.583
H -4.082 2.835 -0.080

18
COC(=O)/C=C/OC(C)=O conformer 2, 0.010 eV
C -0.585 2.617 2.650
O -0.372 1.619 1.647
C -1.378 0.734 1.528
O -2.378 0.771 2.203
C -1.134 -0.280 0.492
C -0.021 -0.294 -0.240
O 0.142 -1.264 -1.191
C 1.311 -1.238 -1.910
C 1.318 -2.352 -2.906
O 2.174 -0.428 -1.734
H 0.290 3.255 2.613
H -0.683 2.155 3.628
H -1.485 3.186 2.433
H -1.911 -1.016 0.356
H 0.785 0.415 -0.144
H 2.229 -2.308 -3.489
H 1.249 -3.304 -2.384
H 0.447 -2.268 -3.553

18
COC(=O)/C=C/OC(C)=O conformer 3, 0.111 eV
C -2.415 3.238 -0.144
O -1.261 2.417 0.062
C -1.444 1.122 -0.244
O -2.488 0.679 -0.659
C -0.206 0.356 -0.001
C -0.259 -0.951 -0.265
O 0.703 -1.914 -0.141
C 1.970 -1.642 0.301
C 2.767 -2.908 0.328
O 2.359 -0.554 0.612
H -2.113 4.240 0.138
H -2.719 3.207 -1.187
H -3.238 2.894 0.476
H 0.661 0.869 0.369
H -1.173 -1.391 -0.636
H 2.806 -3.337 -0.671
H 3.768 -2.693 0.684
H 2.282 -3.632 0.979

18
COC(=O)/C=C/OC(C)=O conformer 4, 0.155 eV
C -2.284 3.113 -0.074
O -1.580 1.869 -0.137
C -0.348 1.906 0.407
O 0.123 2.901 0.901
C 0.370 0.620 0.341
C -0.219 -0.453 -0.194
O 0.259 -1.729 -0.336
C 1.540 -2.086 -0.013
C 1.727 -3.549 -0.268
O 2.369 -1.330 0.403
H -1.734 3.886 -0.604
H -3.241 2.929 -0.546
H -2.418 3.420 0.960
H 1.364 0.619 0.747
H -1.221 -0.403 -0.587
H 1.540 -3.765 -1.318
H 2.740 -3.828 -0.003
H 1.012 -4.119 0.321

C#Cc1ccc(S(N)(=O)=O)c2c[nH]nc12:

- 1: C5-C6-S7-N8 -96°; C6-S7-N8-H19 66°, 0.000
- 2: C5-C6-S7-N8 -105°; C6-S7-N8-H19 -134°, 0.007
- 3: C5-C6-S7-N8 1°; C6-S7-N8-H19 116°, 0.058

C[C@H]1C[C@H](Br)[C@@]23C[C@H](P(C)C)N[C@@H]2NCC(Br)(Br)N[C@H]3[C@@]1(C)O:

- 1: C7-C8-P9-C10 170°; C20-C21-O23-H50 -58°; C1 on C2 axial; Br5 on C4 equatorial; C7 on C6 axial; C13 on C6 equatorial; N19 on C20 axial; C22 on C21 axial; O23 on C21 equatorial; hydrogen bond N19-H···O23 2.09 Å, 0.000
- 2: C7-C8-P9-C10 52°; C20-C21-O23-H50 -59°; C1 on C2 axial; Br5 on C4 equatorial; C7 on C6 axial; C13 on C6 equatorial; N19 on C20 axial; C22 on C21 axial; O23 on C21 equatorial; hydrogen bond N19-H···O23 2.07 Å, 0.062
- 3: C7-C8-P9-C10 170°; C20-C21-O23-H50 -170°; C1 on C2 axial; Br5 on C4 equatorial; C7 on C6 axial; C13 on C6 equatorial; N19 on C20 axial; C22 on C21 axial; O23 on C21 equatorial; hydrogen bond N19-H···O23 2.03 Å, 0.139
- 4: C7-C8-P9-C10 166°; C20-C21-O23-H50 -21°; C1 on C2 equatorial; Br5 on C4 axial; C7 on C6 equatorial; C13 on C6 axial; N19 on C20 equatorial; C22 on C21 equatorial; O23 on C21 axial; hydrogen bond O23-H···N14 1.94 Å, 0.181
- 5: C7-C8-P9-C10 50°; C20-C21-O23-H50 -171°; C1 on C2 axial; Br5 on C4 equatorial; C7 on C6 axial; C13 on C6 equatorial; N19 on C20 axial; C22 on C21 axial; O23 on C21 equatorial; hydrogen bond N19-H···O23 2.02 Å, 0.189

Cc1ccc(N(C[N+](=O)[O-])c2oncc2NP(C)C)cc1:

- 1: C4-C5-N6-C7 -169°; C5-N6-C7-N8 -79°; N6-C7-N8-O9 -10°; C5-N6-C11-O12 -112°; C14-C15-N16-P17 -28°; hydrogen bond N16-H···O9 2.28 Å, 0.000
- 2: C4-C5-N6-C7 11°; C5-N6-C7-N8 -80°; N6-C7-N8-O9 -10°; C5-N6-C11-O12 -109°; C14-C15-N16-P17 -30°; hydrogen bond N16-H···O9 2.26 Å, 0.002
- 3: C4-C5-N6-C7 -170°; C5-N6-C7-N8 -78°; N6-C7-N8-O9 169°; C5-N6-C11-O12 -112°; C14-C15-N16-P17 -29°; hydrogen bond N16-H···O10 2.29 Å, 0.002
- 4: C4-C5-N6-C7 -168°; C5-N6-C7-N8 -79°; N6-C7-N8-O9 -9°; C5-N6-C11-O12 -109°; C14-C15-N16-P17 -30°; hydrogen bond N16-H···O9 2.26 Å, 0.002
- 5: C4-C5-N6-C7 -169°; C5-N6-C7-N8 -78°; N6-C7-N8-O9 171°; C5-N6-C11-O12 -116°; C14-C15-N16-P17 10°; hydrogen bond N16-H···O10 2.23 Å, 0.007

C#CCc1cc(C(C)(C)C)n[nH]1:

- 1: C2-C3-C4-C5 -174°; C5-C6-C7-C8 21°, 0.000
- 2: C2-C3-C4-C5 -61°; C5-C6-C7-C8 10°, 0.085

C[C@H]1C[C@H](C[Si](C)(C)C)[C@@H]1CCCc1ccnnn1:

- 1: C3-C4-C5-Si6 82°; C4-C5-Si6-C7 -62°; C4-C10-C11-C12 71°; C10-C11-C12-C13 -175°; C11-C12-C13-C14 -180°, 0.000
- 2: C3-C4-C5-Si6 84°; C4-C5-Si6-C7 63°; C4-C10-C11-C12 72°; C10-C11-C12-C13 -177°; C11-C12-C13-C14 -61°, 0.009
- 3: C3-C4-C5-Si6 72°; C4-C5-Si6-C7 180°; C4-C10-C11-C12 -175°; C10-C11-C12-C13 -180°; C11-C12-C13-C14 66°, 0.014
- 4: C3-C4-C5-Si6 82°; C4-C5-Si6-C7 62°; C4-C10-C11-C12 -169°; C10-C11-C12-C13 -62°; C11-C12-C13-C14 -177°, 0.018
- 5: C3-C4-C5-Si6 69°; C4-C5-Si6-C7 173°; C4-C10-C11-C12 -173°; C10-C11-C12-C13 -65°; C11-C12-C13-C14 -60°, 0.024